Bond dissociation enthalpies (computed, gas phase, 298.15 K, some bonds left out, machine-learned potential, ±0.4 kcal/mol):

CSCC(C)SC:

| bond | radicals formed | bond dissociation enthalpy (kcal/mol) |
| --- | --- | --- |
| C-H | [CH2]C(CSC)SC + [H] | 101.8 |
| C-H | [CH2]SCC(C)SC + [H] | 93.2 |
| C-H | [CH2]SC(C)CSC + [H] | 93.2 |
| C-H | CS[CH]C(C)SC + [H] | 91.8 |
| C-H | CSC[C](C)SC + [H] | 90.7 |
| C-C | CS[CH]CSC + [CH3] | 81.4 |
| C-C | [CH2]SC + C[CH]SC | 74.8 |
| C-S | CSCC(C)[S] + [CH3] | 73.7 |
| C-S | [CH3] + CSC(C)C[S] | 73.2 |
| C-S | C[S] + [CH2]C(C)SC | 72.2 |
| C-S | C[CH]CSC + C[S] | 70.7 |

CC(=O)CCCCBr:

| bond | radicals formed | bond dissociation enthalpy (kcal/mol) |
| --- | --- | --- |
| C-H | CC(=O)C[CH]CCBr + [H] | 99.6 |
| C-H | CC(=O)CCC[CH]Br + [H] | 98.4 |
| C-H | [CH2]C(=O)CCCCBr + [H] | 96.4 |
| C-H | CC(=O)CC[CH]CBr + [H] | 95.6 |
| C-H | CC(=O)[CH]CCCBr + [H] | 92.2 |
| C-C | [CH2]CCC(C)=O + [CH2]Br | 90.3 |
| C-C | [CH2]CC(C)=O + [CH2]CBr | 87.7 |
| C-C | [CH3] + O=[C]CCCCBr | 84.8 |
| C-C | [CH2]C(C)=O + [CH2]CCBr | 84.6 |
| C-C | C[C]=O + [CH2]CCCBr | 84.0 |
| C-Br | [CH2]CCCC(C)=O + [Br] | 71.7 |

COC1CCCCC1S:

| bond | radicals formed | bond dissociation enthalpy (kcal/mol) |
| --- | --- | --- |
| C-H | COC1[CH]CCCC1S + [H] | 99.6 |
| C-H | COC1CC[CH]CC1S + [H] | 99.3 |
| C-H | COC1CCC[CH]C1S + [H] | 99.2 |
| C-H | COC1C[CH]CCC1S + [H] | 99.1 |
| C-H | [CH2]OC1CCCCC1S + [H] | 95.8 |
| C-H | CO[C]1CCCCC1S + [H] | 94.2 |
| C-H | COC1CCCC[C]1S + [H] | 92.7 |
| S-H | COC1CCCCC1[S] + [H] | 88.4 |
| C-O | C[O] + SC1[CH]CCCC1 | 86.6 |
| C-O | [CH3] + [O]C1CCCCC1S | 83.9 |
| C-S | COC1[CH]CCCC1 + [SH] | 75.9 |

C=Cc1nncs1:

| bond | radicals formed | bond dissociation enthalpy (kcal/mol) |
| --- | --- | --- |
| C-C | [CH]=C + [c]1nncs1 | 119.4 |
| C-H | C=Cc1nn[c]s1 + [H] | 113.7 |
| C-H | [CH]=Cc1nncs1 + [H] | 111.6 |

O=C(CF)C1CO1:

| bond | radicals formed | bond dissociation enthalpy (kcal/mol) |
| --- | --- | --- |
| C-H | O=C(CF)C1[CH]O1 + [H] | 104.5 |
| C-F | [CH2]C(=O)C1CO1 + [F] | 101.5 |
| C-H | O=C(CF)[C]1CO1 + [H] | 96.2 |
| C-H | O=C([CH]F)C1CO1 + [H] | 90.2 |
| C-C | O=[C]CF + [CH]1CO1 | 88.2 |
| C-C | O=[C]C1CO1 + [CH2]F | 83.2 |

CC(=O)CC(=S)OCO:

| bond | radicals formed | bond dissociation enthalpy (kcal/mol) |
| --- | --- | --- |
| O-H | CC(=O)CC(=S)OC[O] + [H] | 104.3 |
| C-O | [CH2]OC(=S)CC(C)=O + [OH] | 100.9 |
| C-H | CC(=O)CC(=S)O[CH]O + [H] | 99.0 |
| C-H | [CH2]C(=O)CC(=S)OCO + [H] | 96.6 |
| C-O | CC(=O)C[C]=S + [O]CO | 94.1 |
| C-H | CC(=O)[CH]C(=S)OCO + [H] | 90.3 |
| C-C | [CH3] + O=[C]CC(=S)OCO | 84.8 |
| C-C | [CH2]C(C)=O + OCO[C]=S | 83.2 |
| C-C | C[C]=O + [CH2]C(=S)OCO | 71.4 |
| C-O | CC(=O)CC([O])=S + [CH2]O | 68.7 |

CCC1CCNC1:

| bond | radicals formed | bond dissociation enthalpy (kcal/mol) |
| --- | --- | --- |
| C-H | [CH2]CC1CCNC1 + [H] | 101.5 |
| C-H | C[CH]C1CCNC1 + [H] | 99.0 |
| C-H | CCC1[CH]CNC1 + [H] | 97.5 |
| C-H | CC[C]1CCNC1 + [H] | 95.9 |
| N-H | CCC1CC[N]C1 + [H] | 91.4 |
| C-H | CCC1[CH]NCC1 + [H] | 90.4 |
| C-H | CCC1C[CH]NC1 + [H] | 90.3 |
| C-C | [CH3] + [CH2]C1CCNC1 | 89.5 |
| C-C | [CH2]C + [CH]1CCNC1 | 86.0 |

C=CSC(C=C)CF:

| bond | radicals formed | bond dissociation enthalpy (kcal/mol) |
| --- | --- | --- |
| C-H | [CH]=CSC(C=C)CF + [H] | 111.5 |
| C-H | [CH]=CC(CF)SC=C + [H] | 111.5 |
| C-F | [CH2]C(C=C)SC=C + [F] | 111.4 |
| C-H | C=[C]C(CF)SC=C + [H] | 109.0 |
| C-H | C=[C]SC(C=C)CF + [H] | 103.9 |
| C-H | C=CSC([CH]F)C=C + [H] | 99.7 |
| C-C | C=CS[CH]CF + [CH]=C | 93.2 |
| C-S | [CH]=C + C=CC([S])CF | 86.2 |
| C-H | C=CS[C](C=C)CF + [H] | 82.2 |
| C-C | C=C[CH]SC=C + [CH2]F | 72.8 |
| C-S | C=C[S] + C=C[CH]CF | 53.4 |